**Conformers (calculated, gas phase, atoms numbered as in the SMILES, hydrogens last, ±0.4 kJ/mol)**

C#CCOCOCS(C)(=O)=O:

conformer,shape,relative energy (kJ/mol)
1,C2-C3-O4-C5 -62°; C3-O4-C5-O6 -67°; O4-C5-O6-C7 -63°; C5-O6-C7-S8 136°; O6-C7-S8-C9 56°,0.0
2,C2-C3-O4-C5 92°; C3-O4-C5-O6 -62°; O4-C5-O6-C7 -65°; C5-O6-C7-S8 -92°; O6-C7-S8-C9 -59°,0.4
3,C2-C3-O4-C5 180°; C3-O4-C5-O6 -68°; O4-C5-O6-C7 -68°; C5-O6-C7-S8 -91°; O6-C7-S8-C9 -60°,2.9
4,C2-C3-O4-C5 54°; C3-O4-C5-O6 61°; O4-C5-O6-C7 -130°; C5-O6-C7-S8 -82°; O6-C7-S8-C9 -63°,5.2
5,C2-C3-O4-C5 94°; C3-O4-C5-O6 -64°; O4-C5-O6-C7 -65°; C5-O6-C7-S8 -164°; O6-C7-S8-C9 -55°,8.0

C1CC(COCOCC2CC2)C1:

conformer,shape,relative energy (kJ/mol)
1,C2-C3-C4-O5 69°; C3-C4-O5-C6 -175°; C4-O5-C6-O7 66°; O5-C6-O7-C8 59°; C6-O7-C8-C9 63°,0.0
2,C2-C3-C4-O5 -72°; C3-C4-O5-C6 -177°; C4-O5-C6-O7 -67°; O5-C6-O7-C8 -70°; C6-O7-C8-C9 86°,0.1
3,C2-C3-C4-O5 169°; C3-C4-O5-C6 -179°; C4-O5-C6-O7 66°; O5-C6-O7-C8 59°; C6-O7-C8-C9 61°,1.4
4,C2-C3-C4-O5 -70°; C3-C4-O5-C6 -177°; C4-O5-C6-O7 65°; O5-C6-O7-C8 68°; C6-O7-C8-C9 -85°,1.7
5,C2-C3-C4-O5 -52°; C3-C4-O5-C6 -177°; C4-O5-C6-O7 -64°; O5-C6-O7-C8 -65°; C6-O7-C8-C9 -180°,2.2